# Calculated bond dissociation enthalpies (isolated molecules, 298.15 K, ±0.6 kcal/mol)

## CSCC(CC=O)c1ccc(Cl)cc1

| bond | radicals formed | bond dissociation enthalpy (kcal/mol) |
| --- | --- | --- |
| C-C | CSC[CH]c1ccc(Cl)cc1 + [CH2]C=O | 68.7 |
| C-C | [CH2]SC + O=CC[CH]c1ccc(Cl)cc1 | 69.1 |
| C-S | C[S] + [CH2]C(CC=O)c1ccc(Cl)cc1 | 73.1 |
| C-S | [CH3] (methyl radical) + O=CCC(C[S])c1ccc(Cl)cc1 | 73.3 |
| C-C | [CH2]C(CSC)c1ccc(Cl)cc1 + [CH]=O (formyl radical) | 83.2 |
| C-H | CSC[C](CC=O)c1ccc(Cl)cc1 + [H] (hydrogen atom) | 86.1 |
| C-H | CSCC(C[C]=O)c1ccc(Cl)cc1 + [H] (hydrogen atom) | 89.4 |
| C-H | CSCC([CH]C=O)c1ccc(Cl)cc1 + [H] (hydrogen atom) | 90.1 |
| C-H | CS[CH]C(CC=O)c1ccc(Cl)cc1 + [H] (hydrogen atom) | 92.9 |
| C-H | [CH2]SCC(CC=O)c1ccc(Cl)cc1 + [H] (hydrogen atom) | 94.1 |
| C-Cl | CSCC(CC=O)c1cc[c]cc1 + [Cl] (chlorine atom) | 96.0 |
| C-C | CSC[CH]CC=O + Clc1cc[c]cc1 | 100.1 |
| C-H | CSCC(CC=O)c1[c]cc(Cl)cc1 + [H] (hydrogen atom) | 111.1 |
| C-H | CSCC(CC=O)c1c[c]c(Cl)cc1 + [H] (hydrogen atom) | 113.3 |

## C[Si](C)(C)C(CC=O)CCCO

| bond | radicals formed | bond dissociation enthalpy (kcal/mol) |
| --- | --- | --- |
| C-C | C[Si](C)(C)[CH]CCCO + [CH2]C=O | 79.0 |
| C-C | [CH2]C(CCCO)[Si](C)(C)C + [CH]=O (formyl radical) | 82.3 |
| C-Si | C[Si](C)C + O=CC[CH]CCCO | 84.5 |
| C-C | C[Si](C)(C)[CH]CC=O + [CH2]CCO | 85.0 |
| C-H | C[Si](C)(C)C([CH]C=O)CCCO + [H] (hydrogen atom) | 85.6 |
| C-C | [CH2]CC(CC=O)[Si](C)(C)C + [CH2]O | 87.3 |
| C-C | [CH2]C(CC=O)[Si](C)(C)C + [CH2]CO | 87.4 |
| C-H | C[Si](C)(C)C(C[C]=O)CCCO + [H] (hydrogen atom) | 89.7 |
| C-Si | [CH3] (methyl radical) + C[Si](C)C(CC=O)CCCO | 92.6 |
| C-H | C[Si](C)(C)C(CC=O)CC[CH]O + [H] (hydrogen atom) | 93.5 |
| C-H | C[Si](C)(C)[C](CC=O)CCCO + [H] (hydrogen atom) | 94.4 |
| C-O | [CH2]CCC(CC=O)[Si](C)(C)C + [OH] (hydroxyl radical) | 95.3 |
| C-H | C[Si](C)(C)C([CH]CCO)CC=O + [H] (hydrogen atom) | 96.0 |
| C-H | C[Si](C)(C)C(C[CH]CO)CC=O + [H] (hydrogen atom) | 97.3 |
| C-H | [CH2][Si](C)(C)C(CC=O)CCCO + [H] (hydrogen atom) | 101.3 |
| O-H | C[Si](C)(C)C(CC=O)CCC[O] + [H] (hydrogen atom) | 105.8 |